**Calculated conformers (gas phase, atoms numbered as in the SMILES, hydrogens last, ±0.4 kJ/mol)**

**C1CC[C@H]2[C@@H]3NCS[C@]23CC1**

{"conformer": "1", "shape": "differs in other angles", "delta_e_kj_per_mol": 0.00}
{"conformer": "2", "shape": "differs in other angles", "delta_e_kj_per_mol": 2.09}
{"conformer": "3", "shape": "differs in other angles", "delta_e_kj_per_mol": 12.54}
{"conformer": "4", "shape": "differs in other angles", "delta_e_kj_per_mol": 16.86}
{"conformer": "5", "shape": "differs in other angles", "delta_e_kj_per_mol": 19.72}

**C1CC[C@H]2C[C@H](CC[C@@H]3NCc4nsnc4O3)CCCN[C@@H]2CC1**

{"conformer": "1", "shape": "C5-C6-C7-C8 176°; C6-C7-C8-C9 -57°; C7-C8-C9-N10 -60°", "delta_e_kj_per_mol": 0.00}
{"conformer": "2", "shape": "C5-C6-C7-C8 69°; C6-C7-C8-C9 86°; C7-C8-C9-N10 -70°", "delta_e_kj_per_mol": 0.48}
{"conformer": "3", "shape": "C5-C6-C7-C8 60°; C6-C7-C8-C9 59°; C7-C8-C9-N10 46°", "delta_e_kj_per_mol": 2.00}
{"conformer": "4", "shape": "C5-C6-C7-C8 176°; C6-C7-C8-C9 -174°; C7-C8-C9-N10 59°", "delta_e_kj_per_mol": 2.16}
{"conformer": "5", "shape": "C5-C6-C7-C8 169°; C6-C7-C8-C9 179°; C7-C8-C9-N10 -177°", "delta_e_kj_per_mol": 4.24}

**C1CC[C@H]2C[C@H](COc3nnns3)CC[C@H]2C1**

{"conformer": "1", "shape": "C5-C6-C7-O8 -64°; C6-C7-O8-C9 -104°; C7-O8-C9-N10 2°; C5 on C4 axial; C15 on C16 equatorial; C3 on C4 equatorial; C7 on C6 axial; C17 on C16 axial", "delta_e_kj_per_mol": 0.00}
{"conformer": "2", "shape": "C5-C6-C7-O8 66°; C6-C7-O8-C9 180°; C7-O8-C9-N10 0°", "delta_e_kj_per_mol": 6.32}
{"conformer": "3", "shape": "C5-C6-C7-O8 172°; C6-C7-O8-C9 180°; C7-O8-C9-N10 1°", "delta_e_kj_per_mol": 7.21}
{"conformer": "4", "shape": "C5-C6-C7-O8 175°; C6-C7-O8-C9 178°; C7-O8-C9-N10 0°", "delta_e_kj_per_mol": 7.22}
{"conformer": "5", "shape": "C5-C6-C7-O8 54°; C6-C7-O8-C9 77°; C7-O8-C9-N10 3°", "delta_e_kj_per_mol": 7.82}